Computed vibrations (gas phase, harmonic)

CC(C)c1ccnc(Cl)c1, C8H10ClN:

Vibrational wavenumbers, cm⁻¹: 30, 123, 171, 179, 232, 252, 271, 318, 349, 429, 460, 467, 576, 636, 723, 751, 823, 856, 897, 934, 936, 977, 990, 1005, 1076, 1111, 1139, 1152, 1186, 1255, 1268, 1315, 1352, 1359, 1405, 1420, 1429, 1493, 1498, 1501, 1510, 1519, 1599, 1640, 3035, 3037, 3043, 3110, 3115, 3120, 3122, 3182, 3200, 3206
Zero-point energy: 429 kJ/mol
Entropy at 298.15 K (vibrations below 60 cm^-1 counted as 60): 404.5 J/(mol K)
Rotational constants (GHz): 2.339, 0.633, 0.557

CC(C)c1ccnc([N+](=O)[O-])c1, C8H10N2O2:

Vibrational wavenumbers, cm⁻¹: 24, 31, 109, 140, 175, 233, 255, 275, 318, 320, 396, 432, 464, 519, 572, 593, 707, 736, 775, 798, 875, 887, 929, 935, 936, 978, 996, 1012, 1091, 1118, 1133, 1139, 1190, 1255, 1288, 1308, 1351, 1376, 1389, 1406, 1424, 1440, 1493, 1499, 1508, 1511, 1523, 1603, 1612, 1662, 3037, 3038, 3044, 3112, 3117, 3121, 3123, 3183, 3199, 3233
Zero-point energy: 460 kJ/mol
Entropy at 298.15 K (vibrations below 60 cm^-1 counted as 60): 434.6 J/(mol K)
Rotational constants (GHz): 1.639, 0.618, 0.497